**Isomers (computed, gas phase, 298.15 K, ±0.3 kcal/mol)**

C10H16BrFO2

{"isomer": "OCC[C@@H]1CC[C@@H]2O[C@@H](Br)[C@H](F)[C@@H]2C1", "delta_h_relative_to_the_lowest_isomer_listed_kcal_per_mol": 0.0}
{"isomer": "OCC[C@@H]1CC[C@@H]2O[C@H](Br)[C@H](F)[C@@H]2C1", "delta_h_relative_to_the_lowest_isomer_listed_kcal_per_mol": 3.4}
{"isomer": "OCC[C@@H]1CC[C@H]2O[C@@H](Br)[C@H](F)[C@@H]2C1", "delta_h_relative_to_the_lowest_isomer_listed_kcal_per_mol": 0.8}
{"isomer": "OCC[C@@H]1CC[C@@H]2O[C@@H](Br)[C@@H](F)[C@@H]2C1", "delta_h_relative_to_the_lowest_isomer_listed_kcal_per_mol": 1.5}

C12H16O3S2

{"isomer": "CS(=O)(=O)[C@@H]1CSC[C@@H]1OCc1ccccc1", "delta_h_relative_to_the_lowest_isomer_listed_kcal_per_mol": 1.1}
{"isomer": "CS(=O)(=O)[C@@H]1CSC[C@H]1OCc1ccccc1", "delta_h_relative_to_the_lowest_isomer_listed_kcal_per_mol": 0.0}

C15H22N2O

{"isomer": "Cc1ccccc1[C@@H](C)[C@@H]1CNCC[C@@H]1/C=N/O", "delta_h_relative_to_the_lowest_isomer_listed_kcal_per_mol": 2.1}
{"isomer": "Cc1ccccc1[C@@H](C)[C@H]1CNCC[C@@H]1/C=N/O", "delta_h_relative_to_the_lowest_isomer_listed_kcal_per_mol": 0.6}
{"isomer": "Cc1ccccc1[C@@H](C)[C@@H]1CNCC[C@H]1/C=N/O", "delta_h_relative_to_the_lowest_isomer_listed_kcal_per_mol": 0.0}
{"isomer": "Cc1ccccc1[C@@H](C)[C@@H]1CNCC[C@H]1/C=N\\O", "delta_h_relative_to_the_lowest_isomer_listed_kcal_per_mol": 2.8}